# Conformers, calculated (gas phase, atoms numbered as in the SMILES, hydrogens last, ±0.4 kJ/mol)

## CS(=O)(=O)C/C(O)=C\c1cccs1

{"conformer": "1", "shape": "C1-S2-C5-C6 -64°; S2-C5-C6-O7 -62°; C5-C6-O7-H19 29°; C6-C8-C9-C10 57°; hydrogen bond O7-H···O4 1.92 Å", "energy_above_the_lowest_kj_per_mol": 0.0}
{"conformer": "2", "shape": "C1-S2-C5-C6 -63°; S2-C5-C6-O7 -61°; C5-C6-O7-H19 28°; C6-C8-C9-C10 -128°; hydrogen bond O7-H···O3 1.92 Å", "energy_above_the_lowest_kj_per_mol": 2.3}
{"conformer": "3", "shape": "C1-S2-C5-C6 170°; S2-C5-C6-O7 -70°; C5-C6-O7-H19 37°; C6-C8-C9-C10 -47°; hydrogen bond O7-H···O3 2.01 Å", "energy_above_the_lowest_kj_per_mol": 5.1}
{"conformer": "4", "shape": "C1-S2-C5-C6 68°; S2-C5-C6-O7 -77°; C5-C6-O7-H19 180°; C6-C8-C9-C10 -46°", "energy_above_the_lowest_kj_per_mol": 7.2}

## O=NOCC(=O)O

{"conformer": "1", "shape": "O1-N2-O3-C4 176°; N2-O3-C4-C5 -79°; O3-C4-C5-O6 10°; C4-C5-O7-H10 -178°", "energy_above_the_lowest_kj_per_mol": 0.0}
{"conformer": "2", "shape": "O1-N2-O3-C4 177°; N2-O3-C4-C5 -94°; O3-C4-C5-O6 -162°; C4-C5-O7-H10 178°", "energy_above_the_lowest_kj_per_mol": 2.8}
{"conformer": "3", "shape": "O1-N2-O3-C4 -179°; N2-O3-C4-C5 116°; O3-C4-C5-O6 -179°; C4-C5-O7-H10 1°; hydrogen bond O7-H···O3 2.02 Å", "energy_above_the_lowest_kj_per_mol": 8.0}